Calculated electron affinities of radicals (isolated molecules, 298.15 K, ±2 kJ/mol)

| radical | anion | electron affinity (kJ/mol) |
| --- | --- | --- |
| CCc1cnc([O])nc1 | CCc1cnc([O-])nc1 | 296 |
| CN=C([CH]C=O)OC | CN=C([CH-]C=O)OC | 244 |